## Proton affinities (calculated, gas phase, 298.15 K, ±0.5 kcal/mol)

### N#CC(N)C(=O)OCN

| ion formed | atom | proton affinity (kcal/mol) |
| --- | --- | --- |
| N#CC([NH3+])C(=O)OCN | N | 206.1 |
| N#CC(N)C(=O)OC[NH3+] | N | 204.0 |
| [NH+]#CC(N)C(=O)OCN | N | 190.1 |

### N#CC(N)C(=O)OCS

| ion formed | atom | proton affinity (kcal/mol) |
| --- | --- | --- |
| N#CC([NH3+])C(=O)OCS | N | 201.9 |
| N#CC(N)C(=[OH+])OCS | O | 194.8 |
| [NH+]#CC(N)C(=O)OCS | N | 188.9 |
| N#CC(N)C(=O)OC[SH2+] | S | 177.0 |

### N#CC(N)C(=O)OCc1ccccc1

| ion formed | atom | proton affinity (kcal/mol) |
| --- | --- | --- |
| N#CC([NH3+])C(=O)OCc1ccccc1 | N | 206.1 |
| N#CC(N)C(=[OH+])OCc1ccccc1 | O | 200.7 |
| [NH+]#CC(N)C(=O)OCc1ccccc1 | N | 192.3 |

### N#CCOC(=O)C(N)Br

| ion formed | atom | proton affinity (kcal/mol) |
| --- | --- | --- |
| N#CCOC(=O)C([NH3+])Br | N | 198.8 |
| N#CCOC(=[OH+])C(N)Br | O | 188.1 |
| [NH+]#CCOC(=O)C(N)Br | N | 185.1 |